# Geometry, computed (gas phase, Å, at the energy minimum)

27
C12H13NO
C -1.988 1.957 -0.109
H -3.564 -0.736 -1.442
H -0.204 3.202 1.187
H 1.507 0.021 0.650
C -3.006 1.194 -0.717
O 2.047 -2.607 0.240
H -2.110 -2.704 -1.365
H 0.062 -3.744 -0.786
C 3.115 -1.868 0.802
H 1.146 2.852 -0.859
C 0.271 2.263 0.889
C -0.770 1.408 0.221
H 2.079 3.117 0.446
C -1.557 -0.739 -0.658
H -3.950 1.658 -0.964
C -2.792 -0.133 -0.983
C -1.322 -2.116 -0.913
N 1.441 2.455 0.024
C -0.129 -2.698 -0.596
C -0.526 0.031 -0.062
C 0.714 -0.588 0.250
C 0.901 -1.922 -0.012
H 3.933 -2.569 0.923
H 2.837 -1.456 1.774
H 0.615 1.775 1.805
H -2.170 3.001 0.113
H 3.420 -1.055 0.141

Structure: COc1ccc2cccc(CN)c2c1

28
C9H11NO5S2
O 2.067 -1.733 -0.451
C -1.686 -1.260 0.149
H 2.341 3.331 -3.636
H 0.758 -2.010 4.255
H -3.668 -1.346 0.963
O -0.140 3.829 -2.221
N 1.172 0.493 -0.901
H 2.460 1.636 -3.080
O 1.870 3.276 -0.859
C -0.338 -1.953 4.137
C -0.327 -1.336 0.435
C -2.612 -1.400 1.181
S 0.853 -1.113 -0.857
C -2.177 -1.618 2.479
H -2.009 -1.117 -0.873
C 0.121 -1.561 1.733
H 1.067 2.162 -4.088
H 1.182 -1.647 1.933
C -0.811 -1.703 2.754
S 0.914 2.926 -1.870
C 0.141 1.410 -1.325
H 1.749 0.818 -0.136
H -2.877 -1.735 3.295
O 0.202 -1.417 -2.088
H -0.549 1.722 -0.535
C 1.784 2.450 -3.325
H -0.414 0.982 -2.156
O -1.075 -2.086 5.085

Structure: CS(=O)(=O)CNS(=O)(=O)c1cccc(C=O)c1

17
C5H8O4
O -0.043 0.372 -2.166
H 0.805 1.511 -0.008
H 1.401 -0.727 -1.155
C -1.242 -0.266 -2.541
O -0.452 -1.457 -0.913
H 0.447 1.472 2.816
C 0.469 0.384 2.760
C 0.976 -0.056 1.415
H -0.743 0.787 0.406
H -1.052 -1.009 -3.317
H -1.983 0.471 -2.841
H -0.556 0.034 2.885
O 1.883 -0.849 1.291
O -1.711 -0.884 -1.372
C 0.400 -0.325 -1.014
C 0.304 0.563 0.205
H 1.096 -0.022 3.547

Structure: CC(=O)C[C@@H]1OCOO1

41
C15H21NO4
H -3.612 -0.563 -0.582
H 3.760 0.672 -1.347
C 0.667 -0.036 0.984
C 0.359 2.279 0.014
C -1.030 -2.633 -0.581
C 0.355 -2.245 -0.095
O 1.364 1.977 2.199
H 0.125 4.052 -0.480
H 2.879 -1.329 -0.163
H 0.139 0.778 3.367
O -0.485 1.898 -0.757
H -1.608 -3.276 -2.565
H 3.262 0.860 1.082
H 2.294 -1.295 -1.817
H -3.788 -2.273 -1.027
C -2.046 2.808 2.249
H -2.384 -2.204 0.915
H -0.294 -2.112 -2.591
H 2.130 1.181 -1.743
H -1.788 -0.269 -2.132
O 0.704 3.572 0.125
H 0.603 2.354 4.003
C -0.989 2.381 2.638
C 2.645 1.376 0.345
C 1.224 1.383 0.911
N -2.022 -1.772 0.077
H -2.878 -1.303 -3.065
H -0.385 -0.025 1.267
H 2.998 2.404 0.279
H -2.973 3.186 1.896
C 2.729 0.656 -0.994
O 1.067 -3.044 0.476
H 0.140 -0.349 -1.059
C -3.070 -1.454 -0.893
C 0.805 -0.813 -0.334
H -1.162 -3.693 -0.349
H 1.236 -0.561 1.757
C 0.286 1.827 3.106
C -2.268 -1.247 -2.166
C -1.228 -2.371 -2.093
C 2.239 -0.780 -0.857

Structure: C#CCO[C@@]1(C(=O)O)CCC[C@@H](C(=O)[C@@H]2CCCN2)C1

41
C15H21NO4
H -1.152 2.306 -0.343
C -0.093 0.446 -0.350
H -0.141 1.182 2.318
C 3.892 -0.105 -2.583
O -4.169 -0.759 0.377
C -2.158 0.724 1.732
C -1.346 -0.436 -0.353
O -3.293 -2.607 1.286
H 1.281 -1.323 -1.885
H -2.979 1.202 1.198
C -0.924 1.619 1.697
C 3.143 0.311 -3.839
H 2.803 1.197 -1.255
H 1.095 0.305 -4.079
C 1.536 -0.303 -2.198
H 0.581 0.440 5.560
H 3.125 1.404 -3.912
N 1.806 -0.259 -3.631
H -4.916 -1.366 0.303
C -0.482 -0.870 4.046
H -0.815 -2.764 3.212
C -0.408 1.801 0.276
H 3.029 -0.418 -0.579
H -1.176 2.586 2.134
H -2.113 0.040 -0.966
C 0.082 -0.176 4.854
C 2.844 0.133 -1.498
H 4.807 0.461 -2.423
C -3.169 -1.461 0.948
H 3.589 -0.085 -4.749
O -0.900 -1.389 1.736
H -2.490 0.570 2.760
H 0.678 -0.061 0.234
H -1.130 -1.420 -0.774
H 0.487 2.427 0.276
C -1.168 -1.742 3.086
O -0.151 1.348 -2.559
C -1.889 -0.632 1.066
H 4.141 -1.165 -2.636
H -2.238 -1.747 3.294
C 0.382 0.583 -1.782

Structure: C#CCO[C@@]1(C(=O)O)CCC[C@H](C(=O)[C@@H]2CCCN2)C1

41
C15H21NO4
H -4.532 -2.026 2.587
H 5.554 0.626 -1.039
H -2.128 -1.413 -0.309
H -3.050 -2.681 1.871
O 4.647 0.593 -1.369
H -2.522 1.085 1.307
H -0.236 -0.076 -0.616
C 0.272 -2.849 -1.385
O -0.248 -0.636 2.375
H -0.033 2.541 0.920
C 3.860 0.728 -0.283
H -4.920 -0.629 0.623
O 4.301 0.848 0.829
H 0.375 3.532 -1.314
H 2.386 2.845 -0.059
H 1.746 -0.781 0.719
C 0.566 2.471 -1.153
N -2.968 -0.618 2.450
C -2.283 0.018 1.324
C -0.768 -0.094 1.422
H -4.419 -2.171 -0.087
H 0.268 1.945 -2.061
C 1.218 -2.128 -1.583
C 1.539 0.273 0.535
H -1.320 2.095 -0.193
C 0.052 0.481 0.282
C 2.373 0.788 -0.634
H 1.844 0.802 1.438
C -3.687 -1.790 1.943
C -0.260 1.959 0.021
H 3.172 -1.530 -1.115
O 2.103 0.099 -1.846
C 2.393 -1.289 -1.843
H -3.003 0.046 -0.759
C 2.056 2.259 -0.920
H -2.279 -0.876 3.146
C -2.833 -0.661 0.051
H 2.635 2.574 -1.788
H -0.556 -3.490 -1.208
C -4.103 -1.347 0.550
H 2.788 -1.524 -2.830

Structure: C#CCO[C@@]1(C(=O)O)CCC[C@H](C(=O)[C@H]2CCCN2)C1